**Calculated bond dissociation enthalpies (isolated molecules, 298.15 K, ±0.5 kcal/mol)**

O=CCC(=O)OC[N+](=O)[O-]

| bond | radicals formed | bond dissociation enthalpy (kcal/mol) |
| --- | --- | --- |
| C-H | O=CCC(=O)O[CH][N+](=O)[O-] + [H] | 100.3 |
| C-O | O=[C]CC=O + [O]C[N+](=O)[O-] | 98.8 |
| C-H | O=C[CH]C(=O)OC[N+](=O)[O-] + [H] | 91.5 |
| C-H | O=[C]CC(=O)OC[N+](=O)[O-] + [H] | 90.1 |
| C-O | [O]C(=O)CC=O + [CH2][N+](=O)[O-] | 88.6 |
| C-C | [CH2]C=O + O=[C]OC[N+](=O)[O-] | 87.6 |
| C-C | [CH]=O + [CH2]C(=O)OC[N+](=O)[O-] | 77.2 |
| C-N | [CH2]OC(=O)CC=O + O=[N+][O-] | 58.6 |

CC(C)(C)c1cccc(OCBr)c1

| bond | radicals formed | bond dissociation enthalpy (kcal/mol) |
| --- | --- | --- |
| C-H | CC(C)(C)c1cc[c]c(OCBr)c1 + [H] | 113.5 |
| C-H | CC(C)(C)c1c[c]cc(OCBr)c1 + [H] | 112.6 |
| C-H | CC(C)(C)c1[c]ccc(OCBr)c1 + [H] | 112.3 |
| C-H | CC(C)(C)c1[c]c(OCBr)ccc1 + [H] | 111.2 |
| C-H | [CH2]C(C)(C)c1cccc(OCBr)c1 + [H] | 102.5 |
| C-O | CC(C)(C)c1c[c]ccc1 + [O]CBr | 100.4 |
| C-C | C[C](C)C + BrCOc1c[c]ccc1 | 98.9 |
| C-H | CC(C)(C)c1cccc(O[CH]Br)c1 + [H] | 97.1 |
| C-C | [CH3] + C[C](C)c1cccc(OCBr)c1 | 76.0 |
| C-Br | [CH2]Oc1cccc(C(C)(C)C)c1 + [Br] | 68.7 |
| C-O | CC(C)(C)c1cccc([O])c1 + [CH2]Br | 66.0 |

COCOC(=O)OCC(F)F

| bond | radicals formed | bond dissociation enthalpy (kcal/mol) |
| --- | --- | --- |
| C-F | COCOC(=O)OC[CH]F + [F] | 119.4 |
| C-H | COCOC(=O)OC[C](F)F + [H] | 102.7 |
| C-O | COCO[C]=O + [O]CC(F)F | 101.6 |
| C-O | COC[O] + O=[C]OCC(F)F | 101.0 |
| C-H | COCOC(=O)O[CH]C(F)F + [H] | 100.8 |
| C-H | CO[CH]OC(=O)OCC(F)F + [H] | 99.1 |
| C-H | [CH2]OCOC(=O)OCC(F)F + [H] | 98.2 |
| C-C | [CH2]OC(=O)OCOC + F[CH]F | 93.2 |
| C-O | [CH2]OC + [O]C(=O)OCC(F)F | 92.2 |
| C-O | C[O] + [CH2]OC(=O)OCC(F)F | 90.4 |
| C-O | COCOC([O])=O + [CH2]C(F)F | 89.0 |
| C-O | [CH3] + [O]COC(=O)OCC(F)F | 83.5 |

CCNC(=O)NCC(C)(C)C

| bond | radicals formed | bond dissociation enthalpy (kcal/mol) |
| --- | --- | --- |
| C-H | [CH2]C(C)(C)CNC(=O)NCC + [H] | 102.4 |
| C-H | [CH2]CNC(=O)NCC(C)(C)C + [H] | 102.1 |
| N-H | CC[N]C(=O)NCC(C)(C)C + [H] | 101.2 |
| N-H | CCNC(=O)[N]CC(C)(C)C + [H] | 101.0 |
| C-H | CCNC(=O)N[CH]C(C)(C)C + [H] | 94.4 |
| C-N | CCN[C]=O + CC(C)(C)C[NH] | 93.4 |
| C-N | CC[NH] + CC(C)(C)CN[C]=O | 93.3 |
| C-H | C[CH]NC(=O)NCC(C)(C)C + [H] | 92.7 |
| C-N | CCNC([NH])=O + [CH2]C(C)(C)C | 91.3 |
| C-N | [CH2]C + CC(C)(C)CNC([NH])=O | 89.6 |
| C-C | CCNC(=O)NC[C](C)C + [CH3] | 88.2 |
| C-C | [CH3] + [CH2]NC(=O)NCC(C)(C)C | 83.5 |
| C-C | [CH2]NC(=O)NCC + C[C](C)C | 81.1 |

Clc1cc(Cc2ccccc2)[nH]n1

| bond | radicals formed | bond dissociation enthalpy (kcal/mol) |
| --- | --- | --- |
| C-H | Clc1[c]c(Cc2ccccc2)[nH]n1 + [H] | 121.8 |
| C-H | Clc1cc(Cc2cc[c]cc2)[nH]n1 + [H] | 113.1 |
| C-H | Clc1cc(Cc2[c]cccc2)[nH]n1 + [H] | 112.9 |
| C-H | Clc1cc(Cc2c[c]ccc2)[nH]n1 + [H] | 112.9 |
| N-H | ClC1=N[N]C(Cc2ccccc2)=C1 + [H] | 102.7 |
| C-Cl | [Cl] + [c]1cc(Cc2ccccc2)[nH]n1 | 99.9 |
| C-C | Clc1c[c][nH]n1 + [CH2]c1ccccc1 | 99.3 |
| C-C | [CH2]c1cc(Cl)n[nH]1 + [c]1ccccc1 | 91.4 |
| C-H | Clc1cc([CH]c2ccccc2)[nH]n1 + [H] | 82.4 |